Reaction thermochemistry (computed, gas phase, 298.15 K, ±4 kJ/mol):

reaction                                                                                             heat of reaction (kJ/mol)  ΔG (kJ/mol)  log10 K
CCc1cccc(C(=O)OC)n1 + ClCl = CCc1nc(C(=O)OC)ccc1Cl + Cl                                              -120.1                     -117.2       20.5
CCc1cccc(C(=O)OC)n1 + O[N+](=O)[O-] = CCc1cc([N+](=O)[O-])cc(C(=O)OC)n1 + O                          -115.6                     -109.6       19.2
O=[N+]([O-])c1nccc(Cc2ccccc2)n1 + 3 [H][H] = Nc1nccc(Cc2ccccc2)n1 + 2 O                              -523.9                     -510.0       89.3
O=[N+]([O-])c1nccc(Cc2ccccc2)n1 + O[N+](=O)[O-] = O=[N+]([O-])c1cccc(Cc2ccnc([N+](=O)[O-])n2)c1 + O  -126.2                     -118.7       20.8
CC(=O)CCC(=O)OC(=O)CC(F)(F)F + O = CC(=O)CCC(=O)O + O=C(O)CC(F)(F)F                                  -39.8                      -49.2        8.6
CC(=O)CCC(=O)OC(=O)CC(F)(F)F + [H][H] = CC(O)CCC(=O)OC(=O)CC(F)(F)F                                  -48.2                      -8.7         1.5
C#CCNC(=O)c1cccc(O)c1 + O[N+](=O)[O-] = C#CCNC(=O)c1ccc([N+](=O)[O-])c(O)c1 + O                      -134.2                     -126.1       22.1
C#CCNC(=O)c1cccc(O)c1 + C = C#CC + CNC(=O)c1cccc(O)c1                                                4.4                        -2.3         0.4